Electron affinities of radicals, calculated (gas phase, 298.15 K, ±3 kJ/mol):

radical	anion	electron affinity (kJ/mol)
[CH2]C(=O)NCC=NCC=O	[CH2-]C(=O)NCC=NCC=O	179.5
CC(=O)[N]CC=NCC=O	CC(=O)[N-]CC=NCC=O	305.0
CC(=O)NCC=N[CH]C=O	CC(=O)NCC=N[CH-]C=O	230.0
[C]#CC1(NC(=O)NC(Sc2nnsn2)C(F)F)CCCCC1	[C-]#CC1(NC(=O)NC(Sc2nnsn2)C(F)F)CCCCC1	362.1
C#CC1([N]C(=O)NC(Sc2nnsn2)C(F)F)CCCCC1	C#CC1([N-]C(=O)NC(Sc2nnsn2)C(F)F)CCCCC1	318.0
C#CC1(NC(=O)[N]C(Sc2nnsn2)C(F)F)CCCCC1	C#CC1(NC(=O)[N-]C(Sc2nnsn2)C(F)F)CCCCC1	338.6